Enthalpies of isomers, calculated (isolated molecules, 298.15 K)

**C10H12N2O6S (±0.04 eV)**

isomer	ΔH relative to the lowest isomer listed (eV)
CS(=O)(=O)[C@]1(C(=O)O)C[C@H](C(=O)Nc2ccno2)C1	0.000
COc1cc(O)cc2c1C[C@@H](S(N)(=O)=O)[C@@H]2[N+](=O)[O-]	1.351

**C15H14BrNO (±0.03 eV)**

isomer	ΔH relative to the lowest isomer listed (eV)
O=C(CCc1ccccc1)Nc1cccc(Br)c1	0.000
O=C(CBr)Nc1cccc(Cc2ccccc2)c1	0.045

**C11H12O2 (±0.01 eV)**

isomer	ΔH relative to the lowest isomer listed (eV)
O/C(=C\c1ccccc1)C[C@@H]1CO1	0.000
O/C(=C/c1ccccc1)C[C@@H]1CO1	0.094

**C10H16O (±0.009 eV)**

isomer	ΔH relative to the lowest isomer listed (eV)
C=C[C@@H]1C=CCC[C@H]1COC	0.000
C=C[C@@H]1C=CCC[C@@H]1COC	0.015

**C9H15F3O2Si (±0.011 eV)**

isomer	ΔH relative to the lowest isomer listed (eV)
C=C[C@@H](O/C=C/[Si](C)(C)C)OC(F)(F)F	0.000
C=C[C@@H](O/C=C\[Si](C)(C)C)OC(F)(F)F	0.016

**C15H17N3O2S (±0.04 eV)**

isomer	ΔH relative to the lowest isomer listed (eV)
O=C(Nc1cnco1)N[C@@H]1CCCc2ccccc2SC1	0.000
CN(C)c1ccc(/N=C/c2cccnc2)cc1S(C)(=O)=O	1.511
C/C(=N\c1ccc(CCO)c(S)n1)c1ccc(NO)cc1	1.953
CS(=O)(=O)c1cc(C#C[C@@H]2CCCc3c[nH]nc3C2)c[nH]1	2.468

**C13H9N5O3 (±0.04 eV)**

isomer	ΔH relative to the lowest isomer listed (eV)
NC(=O)c1cc(C(=O)Nc2nnno2)c2ccccc2c1	0.000
O=C(c1ccncc1)c1nnc(COc2cnccn2)o1	1.065
O=C(c1nc2ncncc2[nH]1)c1ccc(/N=C/[C@@H]2CO2)o1	1.327
O=C(Oc1cccnc1)/C(=C/c1ccon1)n1nccn1	2.403
CCOc1cnc2c(C)nnc(C#C[N+](=O)[O-])c2c1C#N	5.964

**C10H19NO3S (±0.011 eV)**

isomer	ΔH relative to the lowest isomer listed (eV)
CS(=O)(=O)[C@@]12CCCO[C@@H]1CCCCN2	0.000
CS(=O)(=O)[C@@]12CCCO[C@H]1CCCCN2	0.031